# Isomers of C9H17BO2 (calculated, isolated molecules, 298.15 K, machine-learned potential, ±0.2 kcal/mol)

isomer	ΔH relative to the lowest isomer listed (kcal/mol)
OB(O)[C@H]1C[C@H]2CCCCC[C@H]21	0.0
OB(O)[C@H]1C[C@@H]2CCCCC[C@@H]21	0.2
OB(O)[C@H]1C[C@H]2CCCCC[C@@H]21	1.1
OB(O)[C@H]1C[C@@H]2CCCCC[C@H]21	1.2